# Isomers, computed (gas phase, 298.15 K)

## C7H17NO2Si (±0.02 eV)

isomer: relative enthalpy (eV)
- C[Si](C)(C)C[C@H](N)CC(=O)O: 0.000
- CC(=O)O[C@H](N)C[Si](C)(C)C: 0.048
- CC(=O)O[C@H](CN)[Si](C)(C)C: 0.552
- COC/C(C[Si](C)(C)C)=N/O: 2.645

## C5H8F2O3S (±0.009 eV)

- CS(=O)(=O)/C=C\[C@H](O)C(F)F: 0.058
- CS(=O)(=O)/C=C/[C@H](O)C(F)F: 0.000

## C15H23N3O2 (±0.013 eV)

- CO[C@H]1Cc2nccnc2[C@H](OC[C@H]2CCCCN2)C1: 0.182
- CO[C@H]1Cc2nccnc2[C@@H](OC[C@H]2CCCCN2)C1: 0.108
- CO[C@H]1Cc2nccnc2[C@H](OC[C@@H]2CCCCN2)C1: 0.000
- CO[C@H]1Cc2nccnc2[C@@H](OC[C@@H]2CCCCN2)C1: 0.126